Computed bonds broken and formed (gas phase, 298.15 K, bond dissociation enthalpies in kJ/mol, machine-learned potential, ±3 kJ/mol)

CC(C)CCc1cccc(N)c1 + CCl -> CCCc1cccc(N)c1 + CC(C)Cl; broken C-C in CC(C)CCc1cccc(N)c1 368.2, C-Cl in CCl 349.7; formed C-C in CCCc1cccc(N)c1 376.1, C-Cl in CC(C)Cl 356.8; ΔH 717.9 - 732.9 = -15.0 kJ/mol

CC(C)CCc1cccc([N+](=O)[O-])c1 + ClCl -> Cl + CC(C)(Cl)CCc1cccc([N+](=O)[O-])c1; broken H-C in CC(C)CCc1cccc([N+](=O)[O-])c1 402.9, Cl-Cl in ClCl 242.0; formed H-Cl in Cl 431.1, C-Cl in CC(C)(Cl)CCc1cccc([N+](=O)[O-])c1 354.4; ΔH 644.9 - 785.5 = -140.6 kJ/mol

CC(C)c1cccc(CCC(N)=O)c1 + Cl -> CC(C)c1cccc(CCl)c1 + CC(N)=O; broken C-C in CC(C)c1cccc(CCC(N)=O)c1 315.9, Cl-H in Cl 431.1; formed C-Cl in CC(C)c1cccc(CCl)c1 299.9, C-H in CC(N)=O 412.2; ΔH 747.0 - 712.1 = 34.9 kJ/mol

CC(C)c1cccc(CCC2CC2)c1 + N -> CN + CCc1cccc(CCC2CC2)c1; broken C-C in CC(C)c1cccc(CCC2CC2)c1 320.9, N-H in N 448.6; formed C-N in CN 352.4, C-H in CCc1cccc(CCC2CC2)c1 366.0; ΔH 769.5 - 718.4 = 51.1 kJ/mol

CC(C)c1cccc(CCC=O)c1 + ClCl -> O=CCCc1cccc(Cl)c1 + CC(C)Cl; broken C-C in CC(C)c1cccc(CCC=O)c1 422.0, Cl-Cl in ClCl 242.0; formed C-Cl in O=CCCc1cccc(Cl)c1 405.9, C-Cl in CC(C)Cl 356.8; ΔH 664.0 - 762.7 = -98.7 kJ/mol

CC(C)c1cccc(CCCl)c1 + F -> CF + CCc1cccc(CCCl)c1; broken C-C in CC(C)c1cccc(CCCl)c1 320.6, F-H in F 570.3; formed C-F in CF 461.5, C-H in CCc1cccc(CCCl)c1 366.0; ΔH 890.9 - 827.5 = 63.4 kJ/mol

CC(C)c1cccc(CCN(C)C)c1 + N -> CN(C)CN + Cc1cccc(C(C)C)c1; broken C-C in CC(C)c1cccc(CCN(C)C)c1 288.4, N-H in N 448.6; formed C-N in CN(C)CN 336.0, C-H in Cc1cccc(C(C)C)c1 374.0; ΔH 737.0 - 710.0 = 27.0 kJ/mol